Calculated isomers (gas phase, 298.15 K, ±1 kJ/mol)

**C9H17N3O2Si**

| isomer | ΔH relative to the lowest isomer listed (kJ/mol) |
| --- | --- |
| C[Si](C)(C/C=N\O)c1[nH]ncc1CCO | 0 |
| C[Si](C)(C/C=N/O)c1[nH]ncc1CCO | 5 |

**C10H11NO3**

| isomer | ΔH relative to the lowest isomer listed (kJ/mol) |
| --- | --- |
| COc1ccc([C@H]2O[C@@H]2C(N)=O)cc1 | 0 |
| COc1ccc([C@H]2O[C@H]2C(N)=O)cc1 | 6 |